## Heats of reaction, calculated (gas phase, 298.15 K, ±2 kJ/mol)

reaction: type | reaction enthalpy (kJ/mol)
CC=CCN=[N+]=[N-] + Br (hydrogen bromide) = CCC(Br)CN=[N+]=[N-]: addition of hydrogen bromide to the C=C bond | -69
CC=CCN=[N+]=[N-] + C (methane) = C=CCN=[N+]=[N-] + CC (ethane): exchange of groups with methane | 24